Bond lengths and angles (computed, gas phase, atoms numbered as in the SMILES, hydrogens last):

CC(=O)Nc1cnsc1O[C@H]1C[C@H]2CCO[C@H]21

bond: length (Å)
C1-C2: 1.509
C2=O3: 1.217
C2-N4: 1.367
N4-C5: 1.393
C5:C6: 1.425
C6:N7: 1.320
N7:S8: 1.645
S8:C9: 1.713
C9-O10: 1.361
O10-C11: 1.422
C11-C12: 1.534
C12-C13: 1.550
C13-C14: 1.523
C14-C15: 1.523
C15-O16: 1.433
O16-C17: 1.416
C9:C5: 1.374
C17-C11: 1.560
C17-C13: 1.553

angle: value (degrees)
C1-C2-O3: 122.4
C1-C2-N4: 114.2
O3-C2-N4: 123.4
C2-N4-C5: 125.4
N4-C5-C6: 128.3
N4-C5-C9: 122.1
C6-C5-C9: 109.5
C5-C6-N7: 116.2
C6-N7-S8: 110.2
N7-S8-C9: 94.6
S8-C9-O10: 123.0
S8-C9-C5: 109.5
O10-C9-C5: 127.5
C9-O10-C11: 115.0

CC(=O)Nc1coc(NS(=O)(=O)c2cnncn2)c1

bond: length (Å)
C1-C2: 1.507
C2=O3: 1.215
C2-N4: 1.368
N4-C5: 1.393
C5:C6: 1.361
C6:O7: 1.371
O7:C8: 1.354
C8-N9: 1.395
N9-S10: 1.643
S10=O11: 1.421
S10=O12: 1.419
S10-C13: 1.786
C13:C14: 1.391
C14:N15: 1.332
N15:N16: 1.329
N16:C17: 1.332
C17:N18: 1.336
C8:C19: 1.352
C19:C5: 1.432
N18:C13: 1.318

angle: value (degrees)
C1-C2-O3: 122.9
C1-C2-N4: 115.3
O3-C2-N4: 121.8
C2-N4-C5: 123.9
N4-C5-C6: 129.0
N4-C5-C19: 123.9
C6-C5-C19: 107.1
C5-C6-O7: 109.3
C6-O7-C8: 106.9
O7-C8-N9: 117.3
O7-C8-C19: 111.4
N9-C8-C19: 131.2
C8-N9-S10: 119.3
N9-S10-O11: 108.2

CC(=O)Nc1coc(OC(=O)c2nnc(C=O)cc2F)c1

bond: length (Å)
C1-C2: 1.507
C2=O3: 1.215
C2-N4: 1.367
N4-C5: 1.393
C5:C6: 1.358
C6:O7: 1.377
O7:C8: 1.335
C8-O9: 1.360
O9-C10: 1.352
C10=O11: 1.193
C10-C12: 1.499
C12:N13: 1.332
N13:N14: 1.324
N14:C15: 1.332
C15-C16: 1.492
C16=O17: 1.206
C15:C18: 1.393
C18:C19: 1.369
C19-F20: 1.324
C8:C21: 1.353
C21:C5: 1.438
C19:C12: 1.398

angle: value (degrees)
C1-C2-O3: 122.7
C1-C2-N4: 115.4
O3-C2-N4: 121.9
C2-N4-C5: 123.8
N4-C5-C6: 129.1
N4-C5-C21: 123.3
C6-C5-C21: 107.6
C5-C6-O7: 109.0
C6-O7-C8: 106.5
O7-C8-O9: 111.2
O7-C8-C21: 112.9
O9-C8-C21: 135.8
C8-O9-C10: 119.4
O9-C10-O11: 125.9

CC(=O)Nc1cocc1[C@H](C)c1cscn1

bond: length (Å)
C1-C2: 1.509
C2=O3: 1.218
C2-N4: 1.362
N4-C5: 1.395
C5:C6: 1.361
C6:O7: 1.365
O7:C8: 1.351
C8:C9: 1.356
C9-C10: 1.504
C10-C11: 1.533
C10-C12: 1.505
C12:C13: 1.364
C13:S14: 1.710
S14:C15: 1.711
C15:N16: 1.303
C9:C5: 1.442
N16:C12: 1.379

angle: value (degrees)
C1-C2-O3: 122.3
C1-C2-N4: 114.7
O3-C2-N4: 123.0
C2-N4-C5: 123.8
N4-C5-C6: 128.9
N4-C5-C9: 124.3
C6-C5-C9: 106.7
C5-C6-O7: 109.7
C6-O7-C8: 107.0
O7-C8-C9: 111.6
C8-C9-C10: 125.3
C8-C9-C5: 104.9
C10-C9-C5: 129.6
C9-C10-C11: 111.6

CC(=O)Nc1cocc1[Si@](C)(CF)[C@H](C(F)F)[Si](C)(C)C

bond: length (Å)
C1-C2: 1.507
C2=O3: 1.218
C2-N4: 1.363
N4-C5: 1.391
C5:C6: 1.360
C6:O7: 1.370
O7:C8: 1.346
C8:C9: 1.364
C9-Si10: 1.852
Si10-C11: 1.866
Si10-C12: 1.893
C12-F13: 1.408
Si10-C14: 1.896
C14-C15: 1.504
C15-F16: 1.370
C15-F17: 1.368
C14-Si18: 1.907
Si18-C19: 1.867
Si18-C20: 1.861
Si18-C21: 1.872
C9:C5: 1.447

angle: value (degrees)
C1-C2-O3: 123.0
C1-C2-N4: 114.6
O3-C2-N4: 122.4
C2-N4-C5: 124.0
N4-C5-C6: 128.5
N4-C5-C9: 124.0
C6-C5-C9: 107.5
C5-C6-O7: 109.5
C6-O7-C8: 106.8
O7-C8-C9: 112.4
C8-C9-Si10: 123.5
C8-C9-C5: 103.8
Si10-C9-C5: 132.7
C9-Si10-C11: 108.6